## Conformers (computed, gas phase, atoms numbered as in the SMILES, hydrogens last, from a machine-learned potential, ±0.004 eV)

### CSCC(=O)/C=C(/O)c1ccco1

conformer: shape, energy above the lowest (eV)
- 1: C1-S2-C3-C4 62°; S2-C3-C4-O5 -106°; C3-C4-C6-C7 178°; C6-C7-O8-H20 180°; C6-C7-C9-C10 1°, 0.000
- 2: C1-S2-C3-C4 -59°; S2-C3-C4-O5 109°; C3-C4-C6-C7 -179°; C6-C7-O8-H20 180°; C6-C7-C9-C10 -1°, 0.001
- 3: C1-S2-C3-C4 -69°; S2-C3-C4-O5 87°; C3-C4-C6-C7 -48°; C6-C7-O8-H20 -12°; C6-C7-C9-C10 157°, 0.195

### C[Si](C)(C)/C(O)=C/C(=O)CC=O

- 1: C1-Si2-C5-O6 -59°; Si2-C5-O6-H22 180°; C5-C7-C8-O9 1°; C7-C8-C10-C11 -114°; C8-C10-C11-O12 132°; hydrogen bond O6-H···O9 1.68 Å, 0.000
- 2: C1-Si2-C5-O6 61°; Si2-C5-O6-H22 -180°; C5-C7-C8-O9 0°; C7-C8-C10-C11 175°; C8-C10-C11-O12 -130°; hydrogen bond O6-H···O9 1.70 Å, 0.029
- 3: C1-Si2-C5-O6 127°; Si2-C5-O6-H22 179°; C5-C7-C8-O9 0°; C7-C8-C10-C11 -115°; C8-C10-C11-O12 133°; hydrogen bond O6-H···O9 1.67 Å, 0.046
- 4: C1-Si2-C5-O6 60°; Si2-C5-O6-H22 -179°; C5-C7-C8-O9 0°; C7-C8-C10-C11 68°; C8-C10-C11-O12 -5°; hydrogen bond O6-H···O9 1.69 Å, 0.051

### C[Si](C)(C)/C(O)=C/C(=O)CCC#N

- 1: C1-Si2-C5-O6 60°; Si2-C5-O6-H23 -180°; C5-C7-C8-O9 0°; C7-C8-C10-C11 179°; C8-C10-C11-C12 180°; hydrogen bond O6-H···O9 1.70 Å, 0.000
- 2: C1-Si2-C5-O6 60°; Si2-C5-O6-H23 179°; C5-C7-C8-O9 0°; C7-C8-C10-C11 -160°; C8-C10-C11-C12 71°; hydrogen bond O6-H···O9 1.69 Å, 0.033
- 3: C1-Si2-C5-O6 121°; Si2-C5-O6-H23 180°; C5-C7-C8-O9 0°; C7-C8-C10-C11 -180°; C8-C10-C11-C12 -180°; hydrogen bond O6-H···O9 1.69 Å, 0.049

### C[Si](C)(C)/C(O)=C\C(=O)CCN

- 1: C1-Si2-C5-O6 114°; Si2-C5-O6-H22 0°; C5-C7-C8-O9 0°; C7-C8-C10-C11 -178°; C8-C10-C11-N12 67°, 0.000
- 2: C1-Si2-C5-O6 -116°; Si2-C5-O6-H22 1°; C5-C7-C8-O9 1°; C7-C8-C10-C11 178°; C8-C10-C11-N12 -67°, 0.002
- 3: C1-Si2-C5-O6 -113°; Si2-C5-O6-H22 0°; C5-C7-C8-O9 0°; C7-C8-C10-C11 177°; C8-C10-C11-N12 -65°, 0.028
- 4: C1-Si2-C5-O6 116°; Si2-C5-O6-H22 -180°; C5-C7-C8-O9 0°; C7-C8-C10-C11 -179°; C8-C10-C11-N12 67°, 0.032

### C[Si](C)(C)/C(O)=C\C(=O)CN

- 1: C1-Si2-C5-O6 -113°; Si2-C5-O6-H21 0°; C5-C7-C8-O9 -1°; C7-C8-C10-N11 178°; C8-C10-N11-H25 -58°, 0.000
- 2: C1-Si2-C5-O6 -1°; Si2-C5-O6-H21 0°; C5-C7-C8-O9 0°; C7-C8-C10-N11 170°; C8-C10-N11-H25 140°; hydrogen bond N11-H···O9 2.16 Å, 0.028
- 3: C1-Si2-C5-O6 1°; Si2-C5-O6-H21 180°; C5-C7-C8-O9 -2°; C7-C8-C10-N11 179°; C8-C10-N11-H25 55°, 0.033
- 4: C1-Si2-C5-O6 1°; Si2-C5-O6-H21 180°; C5-C7-C8-O9 -1°; C7-C8-C10-N11 -31°; C8-C10-N11-H25 -74°, 0.102

### C[Si](C)(C)/C(O)=C\C(=O)COC(F)(F)F

- 1: C1-Si2-C5-O6 114°; Si2-C5-O6-H25 0°; C5-C7-C8-O9 -1°; C7-C8-C10-O11 10°; C8-C10-O11-C12 -172°, 0.000
- 2: C1-Si2-C5-O6 112°; Si2-C5-O6-H25 1°; C5-C7-C8-O9 2°; C7-C8-C10-O11 16°; C8-C10-O11-C12 93°, 0.006
- 3: C1-Si2-C5-O6 116°; Si2-C5-O6-H25 -180°; C5-C7-C8-O9 0°; C7-C8-C10-O11 -4°; C8-C10-O11-C12 177°, 0.015
- 4: C1-Si2-C5-O6 113°; Si2-C5-O6-H25 0°; C5-C7-C8-O9 2°; C7-C8-C10-O11 -178°; C8-C10-O11-C12 -97°, 0.042
- 5: C1-Si2-C5-O6 -115°; Si2-C5-O6-H25 0°; C5-C7-C8-O9 1°; C7-C8-C10-O11 -180°; C8-C10-O11-C12 -175°, 0.046